Bonds broken and formed, computed (gas phase, 298.15 K, bond dissociation enthalpies in kJ/mol, from a machine-learned potential, ±2 kJ/mol):

C=CC1C2CCCC12 + CCl → CC=CC1C2CCCC12 + Cl; broken C-H in C=CC1C2CCCC12 463.8, C-Cl in CCl 349.7; formed C-C in CC=CC1C2CCCC12 423.2, H-Cl in Cl 431.1; ΔH 813.5 - 854.3 = -40.8 kJ/mol

C=CCC1C2CCCC12 + C → C=CCC + C1CC2CC2C1; broken C-C in C=CCC1C2CCCC12 344.8, C-H in C 438.0; formed C-C in C=CCC 313.6, C-H in C1CC2CC2C1 448.6; ΔH 782.8 - 762.2 = 20.6 kJ/mol